# Reaction thermochemistry (calculated, isolated molecules, 298.15 K, from a machine-learned potential, ±0.9 kcal/mol)

reaction,type,reaction enthalpy (kcal/mol),ΔG (kcal/mol)
CCc1cncc(Cc2ccccc2)c1 + nitric acid (O[N+](=O)[O-]) → CCc1cc(Cc2ccccc2)cnc1[N+](=O)[O-] + water (O),nitration of the aromatic ring with nitric acid,-28.3,-26.5
CCc1cncc(Cc2ccccc2)c1 + chlorine (ClCl) → CCc1cncc(Cc2ccc(Cl)cc2)c1 + hydrogen chloride (Cl),chlorination of the aromatic ring,-29.4,-28.6
CCc1cncc(Cc2ccccc2)c1 + nitric acid (O[N+](=O)[O-]) → CCc1cncc(Cc2ccc([N+](=O)[O-])cc2)c1 + water (O),nitration of the aromatic ring with nitric acid,-30.7,-29.1
CCc1cncc(Cc2ccccc2)c1 + chlorine (ClCl) → ClCCc1cncc(Cc2ccccc2)c1 + hydrogen chloride (Cl),chlorination of a saturated carbon,-28.5,-27.9